Relaxed molecules, calculated positions (Å). Atoms in the order of the SMILES, hydrogens last

atom x y z
C1 -0.944 2.087 5.436
O2 -1.480 3.272 4.889
C3 -0.854 3.630 3.669
C4 -1.192 2.698 2.550
C5 -0.280 2.010 1.848
C6 -0.602 1.116 0.756
C7 0.322 0.430 0.056
C8 0.001 -0.467 -1.034
C9 0.929 -1.144 -1.727
C10 0.696 -2.094 -2.871
C11 1.283 -3.458 -2.491
C12 1.438 -1.559 -4.100
C13 -0.782 -2.253 -3.202
H14 0.131 2.192 5.618
H15 -1.103 1.228 4.780
H16 -1.451 1.918 6.381
H17 -1.212 4.635 3.450
H18 0.235 3.674 3.800
H19 -2.247 2.587 2.316
H20 0.771 2.123 2.097
H21 -1.651 1.002 0.503
H22 1.371 0.548 0.310
H23 -1.049 -0.578 -1.279
H24 1.973 -1.007 -1.452
H25 2.344 -3.372 -2.252
H26 1.178 -4.159 -3.320
H27 0.771 -3.871 -1.622
H28 1.041 -0.590 -4.400
H29 1.332 -2.251 -4.937
H30 2.502 -1.441 -3.891
H31 -1.228 -1.302 -3.490
H32 -0.901 -2.947 -4.036
H33 -1.340 -2.651 -2.353

Bonds of each atom but hydrogen, with their lengths:
C1: O2 1.411, H14 1.095, H15 1.092, H16 1.086
O2: C1 1.411, C3 1.417
C3: O2 1.417, C4 1.495, H17 1.089, H18 1.098
C4: C3 1.495, C5 1.341, H19 1.086
C5: C4 1.341, C6 1.448, H20 1.086
C6: C5 1.448, C7 1.347, H21 1.085
C7: C6 1.347, C8 1.448, H22 1.086
C8: C7 1.448, C9 1.342, H23 1.084
C9: C8 1.342, C10 1.505, H24 1.088
C10: C9 1.505, C11 1.533, C12 1.532, C13 1.523
C11: C10 1.533, H25 1.091, H26 1.091, H27 1.090
C12: C10 1.532, H28 1.089, H29 1.091, H30 1.091
C13: C10 1.523, H31 1.089, H32 1.091, H33 1.091

Double bonds: C4=C5, C6=C7, C8=C9

SMILES: COC/C=C/C=C/C=C/C(C)(C)C

atom x y z
O1 -1.838 0.836 -0.707
C2 -0.828 0.985 -1.351
O3 -0.814 1.673 -2.513
C4 0.521 0.485 -1.032
C5 0.840 -0.234 0.061
C6 -0.063 -0.646 1.113
C7 0.310 -1.356 2.185
Cl8 1.920 -1.892 2.484
H9 -1.722 1.970 -2.658
H10 1.288 0.733 -1.749
H11 1.873 -0.535 0.171
H12 -1.103 -0.367 1.038
H13 -0.382 -1.650 2.957

Bonds of each atom but hydrogen, with their lengths:
O1: C2 1.207
C2: O1 1.207, O3 1.350, C4 1.474
O3: C2 1.350, H9 0.966
C4: C2 1.474, C5 1.347, H10 1.079
C5: C4 1.347, C6 1.446, H11 1.082
C6: C5 1.446, C7 1.339, H12 1.079
C7: C6 1.339, Cl8 1.723, H13 1.078
Cl8: C7 1.723

Double bonds: O1=C2, C4=C5, C6=C7

SMILES: O=C(O)/C=C\C=C/Cl

atom x y z
O1 -0.952 4.110 -0.038
N2 -1.500 3.179 -0.607
O3 -2.192 3.280 -1.609
C4 -1.315 1.836 -0.042
C5 -1.956 0.765 -0.642
C6 -1.774 -0.503 -0.102
C7 -0.963 -0.690 1.016
C8 -0.702 -2.068 1.533
S9 0.975 -2.663 1.118
S10 0.978 -2.658 -0.914
C11 1.539 -0.982 -1.342
C12 2.959 -0.737 -0.892
Cl13 3.430 0.945 -1.271
C14 -0.339 0.415 1.601
C15 -0.510 1.686 1.078
H16 -2.574 0.931 -1.511
H17 -2.258 -1.354 -0.560
H18 -0.722 -2.096 2.624
H19 -1.427 -2.783 1.150
H20 1.464 -0.938 -2.429
H21 0.862 -0.245 -0.920
H22 3.055 -0.860 0.183
H23 3.659 -1.394 -1.399
H24 0.301 0.273 2.462
H25 -0.033 2.550 1.513

Bonds of each atom but hydrogen, with their lengths:
O1: N2 1.221
N2: O1 1.221, O3 1.222, C4 1.469
O3: N2 1.222
C4: N2 1.469, C5 1.385, C15 1.387
C5: C4 1.385, C6 1.390, H16 1.079
C6: C5 1.390, C7 1.394, H17 1.081
C7: C6 1.394, C8 1.495, C14 1.397
C8: C7 1.495, S9 1.827, H18 1.092, H19 1.088
S9: C8 1.827, S10 2.032
S10: S9 2.032, C11 1.818
C11: S10 1.818, C12 1.510, H20 1.090, H21 1.086
C12: C11 1.510, Cl13 1.787, H22 1.086, H23 1.086
Cl13: C12 1.787
C14: C7 1.397, C15 1.385, H24 1.082
C15: C4 1.387, C14 1.385, H25 1.079

Double bond: O1=N2
Aromatic bonds: C4:C5, C4:C15, C5:C6, C6:C7, C7:C14, C14:C15

SMILES: O=[N+]([O-])c1ccc(CSSCCCl)cc1

atom x y z
C1 -0.633 -0.557 3.911
C2 -1.317 -0.532 2.771
C3 -1.439 0.681 1.903
N4 -2.810 0.965 1.631
O5 -0.737 0.472 0.665
C6 0.662 0.489 0.811
C7 1.319 0.359 -0.518
C8 0.660 0.282 -1.670
S9 1.548 0.214 -3.177
C10 1.172 -1.394 -3.803
O11 2.952 0.256 -2.888
O12 0.966 1.172 -4.072
H13 -0.139 0.331 4.285
H14 -0.557 -1.455 4.506
H15 -1.808 -1.425 2.400
H16 -0.991 1.546 2.403
H17 -2.888 1.751 1.000
H18 -3.255 0.170 1.193
H19 1.003 -0.324 1.462
H20 0.989 1.428 1.278
H21 2.402 0.341 -0.531
H22 -0.416 0.316 -1.749
H23 1.571 -2.142 -3.125
H24 0.095 -1.488 -3.913
H25 1.656 -1.456 -4.775

Bonds of each atom but hydrogen, with their lengths:
C1: C2 1.330, H13 1.083, H14 1.080
C2: C1 1.330, C3 1.497, H15 1.085
C3: C2 1.497, N4 1.426, O5 1.438, H16 1.095
N4: C3 1.426, H17 1.011, H18 1.011
O5: C3 1.438, C6 1.407
C6: O5 1.407, C7 1.488, H19 1.096, H20 1.099
C7: C6 1.488, C8 1.329, H21 1.083
C8: C7 1.329, S9 1.750, H22 1.079
S9: C8 1.750, C10 1.766, O11 1.434, O12 1.434
C10: S9 1.766, H23 1.086, H24 1.087, H25 1.088
O11: S9 1.434
O12: S9 1.434

Double bonds: C1=C2, C7=C8, S9=O11, S9=O12

SMILES: C=C[C@H](N)OC/C=C/S(C)(=O)=O

atom x y z
C1 -0.796 -0.670 1.289
C2 -1.552 0.027 0.166
C3 -2.623 0.954 0.727
C4 -0.600 0.824 -0.732
C5 0.352 -0.065 -1.482
C6 1.637 -0.104 -1.275
C7 2.921 -0.139 -1.038
N8 3.451 -1.036 -0.012
O9 2.680 -1.767 0.588
O10 4.661 -0.977 0.170
H11 -1.477 -1.265 1.897
H12 -0.325 0.069 1.940
H13 -0.012 -1.326 0.912
H14 -2.040 -0.733 -0.453
H15 -3.196 1.433 -0.067
H16 -2.165 1.738 1.333
H17 -3.317 0.405 1.364
H18 -1.182 1.396 -1.459
H19 -0.039 1.537 -0.126
H20 -0.066 -0.743 -2.220
H21 3.687 0.442 -1.523

Bonds of each atom but hydrogen, with their lengths:
C1: C2 1.523, H11 1.090, H12 1.092, H13 1.090
C2: C1 1.523, C3 1.524, C4 1.532, H14 1.095
C3: C2 1.524, H15 1.090, H16 1.092, H17 1.090
C4: C2 1.532, C5 1.503, H18 1.093, H19 1.091
C5: C4 1.503, C6 1.302, H20 1.086
C6: C5 1.302, C7 1.306
C7: C6 1.306, N8 1.462, H21 1.077
N8: C7 1.462, O9 1.220, O10 1.225
O9: N8 1.220
O10: N8 1.225

Double bonds: C5=C6, C6=C7, N8=O9

SMILES: CC(C)CC=C=C[N+](=O)[O-]

atom x y z
O1 -0.850 -2.329 -1.141
C2 0.321 -2.264 -1.402
O3 0.840 -2.746 -2.551
C4 1.392 -1.670 -0.526
C5 0.831 -1.020 0.703
C6 1.613 0.051 1.390
C7 0.360 0.410 0.619
C8 -0.841 0.802 1.370
C9 -1.766 1.702 1.002
Si10 -1.819 2.724 -0.544
H11 0.100 -3.117 -3.047
H12 2.088 -2.473 -0.273
H13 1.961 -0.956 -1.124
H14 0.234 -1.666 1.332
H15 1.563 0.108 2.467
H16 2.559 0.347 0.961
H17 0.515 0.900 -0.333
H18 -0.965 0.284 2.319
H19 -2.590 1.846 1.695
H20 -1.973 4.149 -0.188
H21 -2.976 2.340 -1.378
H22 -0.592 2.576 -1.351

Bonds of each atom but hydrogen, with their lengths:
O1: C2 1.201
C2: O1 1.201, O3 1.350, C4 1.506
O3: C2 1.350, H11 0.965
C4: C2 1.506, C5 1.499, H12 1.092, H13 1.091
C5: C4 1.499, C6 1.493, C7 1.508, H14 1.081
C6: C5 1.493, C7 1.514, H15 1.080, H16 1.080
C7: C5 1.508, C6 1.514, C8 1.470, H17 1.082
C8: C7 1.470, C9 1.342, H18 1.088
C9: C8 1.342, Si10 1.854, H19 1.086
Si10: C9 1.854, H20 1.477, H21 1.477, H22 1.476

Double bonds: O1=C2, C8=C9

SMILES: O=C(O)C[C@H]1C[C@@H]1/C=C\[SiH3]